Bond lengths and angles of Cl[C@H]1CC[C@H]2CC[C@@H](Br)C[C@@H]2C1 (computed, isolated molecules, atoms numbered as in the SMILES, hydrogens last):

bond,length (Å)
Cl1-C2,1.805
C2-C3,1.520
C3-C4,1.523
C4-C5,1.524
C5-C6,1.525
C6-C7,1.524
C7-C8,1.519
C8-Br9,1.969
C8-C10,1.519
C10-C11,1.524
C11-C12,1.524
C12-C2,1.520
C11-C5,1.531

angle,value (degrees)
Cl1-C2-C3,109.8
Cl1-C2-C12,109.8
C3-C2-C12,111.8
C2-C3-C4,112.2
C3-C4-C5,111.6
C4-C5-C6,111.9
C4-C5-C11,110.5
C6-C5-C11,110.5
C5-C6-C7,111.6
C6-C7-C8,112.4
C7-C8-Br9,109.9
C7-C8-C10,112.0
Br9-C8-C10,109.8
C8-C10-C11,112.9